Proton affinities of CSC1C(C)CC1N(C)C, computed (isolated molecules, 298.15 K, ±0.02 eV):

{"ion_formed": "CSC1C(C)CC1[NH+](C)C", "atom": "N", "proton_affinity_ev": 10.088}
{"ion_formed": "C[SH+]C1C(C)CC1N(C)C", "atom": "S", "proton_affinity_ev": 9.089}